Bonds broken and formed, computed (isolated molecules, 298.15 K, bond dissociation enthalpies in kJ/mol, from a machine-learned potential, ±2 kJ/mol)

OCc1ncno1 + O -> Oc1ncno1 + CO: ΔH 35 kJ/mol
  broken: C-C in OCc1ncno1 455, O-H in O 496
  formed: C-O in Oc1ncno1 514, C-H in CO 402

OCc1ncon1 + Cl -> OCCl + c1ncon1: ΔH 36 kJ/mol
  broken: C-C in OCc1ncon1 452, Cl-H in Cl 431
  formed: C-Cl in OCCl 348, C-H in c1ncon1 499

OCc1nncnc1F + [H][H] -> O + Cc1nncnc1F: ΔH -98 kJ/mol
  broken: O-C in OCc1nncnc1F 348, H-H in [H][H] 435
  formed: O-H in O 496, C-H in Cc1nncnc1F 385

OCc1nncs1 + ClCl -> Clc1nncs1 + OCCl: ΔH -70 kJ/mol
  broken: C-C in OCc1nncs1 429, Cl-Cl in ClCl 242
  formed: C-Cl in Clc1nncs1 393, C-Cl in OCCl 348